Reaction enthalpies from bond strengths (calculated, gas phase, 298.15 K, bond dissociation enthalpies in kcal/mol, ±0.5 kcal/mol)

C=Cc1cc2cccc(OC(C)=O)c2[nH]1 + C -> C=CC + CC(=O)Oc1cccc2cc[nH]c12; broken C-C in C=Cc1cc2cccc(OC(C)=O)c2[nH]1 123.4, C-H in C 104.7; formed C-C in C=CC 101.1, C-H in CC(=O)Oc1cccc2cc[nH]c12 118.7; ΔH 228.1 - 219.8 = 8.3 kcal/mol

CCNCS(C)(=O)=O + CCl -> CNCS(C)(=O)=O + CCCl; broken N-C in CCNCS(C)(=O)=O 84.1, C-Cl in CCl 83.6; formed N-C in CNCS(C)(=O)=O 83.1, C-Cl in CCCl 84.7; ΔH 167.7 - 167.8 = -0.1 kcal/mol

CCOCC(=O)O + OO -> O=C(O)COCCO + O; broken C-H in CCOCC(=O)O 103.0, O-O in OO 50.1; formed C-O in O=C(O)COCCO 96.5, H-O in O 118.6; ΔH 153.1 - 215.1 = -62.0 kcal/mol

COC(=O)CC1CO1 + O -> O=C(CC1CO1)OO + C; broken O-C in COC(=O)CC1CO1 88.5, O-H in O 118.6; formed O-O in O=C(CC1CO1)OO 46.3, C-H in C 104.7; ΔH 207.1 - 151.0 = 56.1 kcal/mol

COCSCO + F -> COCSCF + O; broken C-O in COCSCO 89.7, F-H in F 136.3; formed C-F in COCSCF 105.5, O-H in O 118.6; ΔH 226.0 - 224.1 = 1.9 kcal/mol